# Calculated conformers of CO[C@@H]1C(=O)NC(=O)[C@@H]1c1ccccc1 (isolated molecules, atoms numbered as in the SMILES, hydrogens last, from a machine-learned potential, ±0.1 kcal/mol)

conformer: shape, ΔE (kcal/mol)
- 1: C1-O2-C3-C4 -78°; C7-C9-C10-C11 -44°, 0.00
- 2: C1-O2-C3-C4 -79°; C7-C9-C10-C11 99°, 0.48
- 3: C1-O2-C3-C4 -171°; C7-C9-C10-C11 102°, 0.59
- 4: C1-O2-C3-C4 -149°; C7-C9-C10-C11 138°, 0.69